**Binding of pairs of molecules, calculated (isolated molecules, best geometry found, against the relaxed molecules far apart, ±0.1 kcal/mol)**

pair,interaction energy (kcal/mol)
C[C@@H](C=O)CF with CC(C)=O,-6.4
CCC(C)C with CC(N)=O,-3.2
CCO with CP,-3.7
ClC[C@@H]1CO1 with Clc1ccccc1,-5.0